Computed bond dissociation enthalpies of C=COCC=CNC(C)=O (isolated molecules, 298.15 K, machine-learned potential, ±0.02 eV)

bond	radicals formed	bond dissociation enthalpy (eV)
C-O	C=C[O] + [CH2]C=CNC(C)=O	2.136
C-H	C=CO[CH]C=CNC(C)=O + hydrogen atom, [H]	3.492
C-N	C=COCC=C[NH] + acetyl radical, C[C]=O	3.637
C-C	C=COCC=CN[C]=O + methyl radical, [CH3]	3.864
N-H	C=COCC=C[N]C(C)=O + hydrogen atom, [H]	4.128
C-H	[CH2]C(=O)NC=CCOC=C + hydrogen atom, [H]	4.245
C-O	vinyl radical, [CH]=C + CC(=O)NC=CC[O]	4.291
C-C	[CH2]OC=C + [CH]=CNC(C)=O	4.390
C-H	C=[C]OCC=CNC(C)=O + hydrogen atom, [H]	4.754
C-N	[CH]=CCOC=C + CC([NH])=O	4.837
C-H	C=COC[C]=CNC(C)=O + hydrogen atom, [H]	4.870
C-H	C=COCC=[C]NC(C)=O + hydrogen atom, [H]	4.890
C-H	[CH]=COCC=CNC(C)=O + hydrogen atom, [H]	4.924